## Electron affinities of radicals (calculated, gas phase, 298.15 K, ±0.019 eV)

radical           anion              electron affinity (eV)
C[C](N=O)C(N)=O   C[C-](N=O)C(N)=O   2.330
CC(N=O)C([NH])=O  CC(N=O)C([NH-])=O  3.327